A relaxed molecule, computed positions (Å). Atoms in no particular order

atom x y z
H1 -1.51 0.43 -0.77
H2 0.81 -1.96 -0.26
H3 -2.48 -0.62 0.29
O4 -0.14 -1.74 -0.34
Br5 -1.89 1.49 1.46
C6 1.07 1.12 -0.80
O7 2.20 -0.87 0.49
H8 -0.48 -1.18 1.62
C9 -1.60 0.01 0.23
H10 0.80 0.43 -1.60
H11 0.34 1.92 -0.70
H12 2.05 1.54 -0.98
S13 1.20 0.22 0.74
C14 -0.37 -0.77 0.62

Bonds of each atom but hydrogen, with their lengths:
O4: H2 0.98, C14 1.38
Br5: C9 1.95
C6: H10 1.09, H11 1.09, H12 1.08, S13 1.79
O7: S13 1.50
C9: H1 1.09, H3 1.08, Br5 1.95, C14 1.51
S13: C6 1.79, O7 1.50, C14 1.86
C14: O4 1.38, H8 1.09, C9 1.51, S13 1.86

Double bond: O7=S13

C14 [C@H]: H8, O4, C9 anticlockwise seen from S13

SMILES: C[S@](=O)[C@H](O)CBr

Atoms in the order of the SMILES: C6, S13, O7, C14, O4, C9, Br5